Conformers, calculated (gas phase, atoms numbered as in the SMILES, hydrogens last, ±0.1 kcal/mol):

**CC[C@]1(OC)[C@H](F)CC[C@@H]2[C@H](Cc3cccnc3[C@@H]2OC)[C@H]1CO**

conformer: shape | ΔE (kcal/mol)
1: C1-C2-C3-O4 -168°; C2-C3-O4-C5 -52°; C18-C19-O20-C21 74°; C11-C22-C23-O24 60°; C22-C23-O24-H52 30°; hydrogen bond O24-H···O4 1.91 Å | 0.00
2: C1-C2-C3-O4 -44°; C2-C3-O4-C5 -57°; C18-C19-O20-C21 78°; C11-C22-C23-O24 54°; C22-C23-O24-H52 -69° | 0.37
3: C1-C2-C3-O4 55°; C2-C3-O4-C5 51°; C18-C19-O20-C21 76°; C11-C22-C23-O24 59°; C22-C23-O24-H52 -174° | 2.71
4: C1-C2-C3-O4 80°; C2-C3-O4-C5 -38°; C18-C19-O20-C21 73°; C11-C22-C23-O24 -169°; C22-C23-O24-H52 -27°; hydrogen bond O24-H···O4 1.79 Å | 3.00
5: C1-C2-C3-O4 58°; C2-C3-O4-C5 54°; C18-C19-O20-C21 75°; C11-C22-C23-O24 -81°; C22-C23-O24-H52 -76° | 3.46

**CC[C@]1(OC)[C@@H](CO)[C@H]2Cc3cccnc3[C@H](OC)[C@@H]2CC[C@H]1F**

1: C1-C2-C3-O4 61°; C2-C3-O4-C5 69°; C3-C6-C7-O8 -160°; C6-C7-O8-H36 171°; C16-C17-O18-C19 76° | 0.00
2: C1-C2-C3-O4 59°; C2-C3-O4-C5 67°; C3-C6-C7-O8 76°; C6-C7-O8-H36 -70°; C16-C17-O18-C19 76° | 0.17
3: C1-C2-C3-O4 -49°; C2-C3-O4-C5 95°; C3-C6-C7-O8 -157°; C6-C7-O8-H36 173°; C16-C17-O18-C19 75° | 3.81
4: C1-C2-C3-O4 47°; C2-C3-O4-C5 53°; C3-C6-C7-O8 -73°; C6-C7-O8-H36 -172°; C16-C17-O18-C19 75° | 3.97
5: C1-C2-C3-O4 -163°; C2-C3-O4-C5 -35°; C3-C6-C7-O8 60°; C6-C7-O8-H36 -176°; C16-C17-O18-C19 74° | 4.10

**CC(=O)N1CCC[C@H](O[C@H]2N[C@H](OC(F)(F)F)[C@@H]3CCCC[C@@H]32)C1**

1: C1-C2-N4-C5 27°; C7-C8-O9-C10 143°; C8-O9-C10-N11 65°; N11-C12-O13-C14 93°; C12-O13-C14-F15 66° | 0.00
2: C1-C2-N4-C5 -174°; C7-C8-O9-C10 137°; C8-O9-C10-N11 61°; N11-C12-O13-C14 95°; C12-O13-C14-F15 -175°; C12 on C18 equatorial; C10 on C23 axial | 0.93
3: C1-C2-N4-C5 18°; C7-C8-O9-C10 168°; C8-O9-C10-N11 89°; N11-C12-O13-C14 147°; C12-O13-C14-F15 56°; C12 on C18 equatorial; C10 on C23 axial | 1.27
4: C1-C2-N4-C5 -173°; C7-C8-O9-C10 80°; C8-O9-C10-N11 67°; N11-C12-O13-C14 93°; C12-O13-C14-F15 -175° | 1.36
5: C1-C2-N4-C5 9°; C7-C8-O9-C10 65°; C8-O9-C10-N11 57°; N11-C12-O13-C14 92°; C12-O13-C14-F15 -176° | 2.04

**CC(=O)N1CCC[C@H](O[C@@H]2N[C@H](OC(F)(F)F)[C@@H]3CCCC[C@H]32)C1**

1: C1-C2-N4-C5 -173°; C7-C8-O9-C10 114°; C8-O9-C10-N11 57°; N11-C12-O13-C14 93°; C12-O13-C14-F15 -53°; C12 on C18 equatorial; C10 on C23 equatorial | 0.00
2: C1-C2-N4-C5 25°; C7-C8-O9-C10 177°; C8-O9-C10-N11 -48°; N11-C12-O13-C14 90°; C12-O13-C14-F15 66°; C12 on C18 equatorial; C10 on C23 equatorial | 0.13
3: C1-C2-N4-C5 17°; C7-C8-O9-C10 104°; C8-O9-C10-N11 -67°; N11-C12-O13-C14 87°; C12-O13-C14-F15 -177°; C12 on C18 equatorial; C10 on C23 equatorial | 2.02
4: C1-C2-N4-C5 -176°; C7-C8-O9-C10 99°; C8-O9-C10-N11 -66°; N11-C12-O13-C14 87°; C12-O13-C14-F15 64°; C12 on C18 equatorial; C10 on C23 equatorial | 2.39
5: C1-C2-N4-C5 16°; C7-C8-O9-C10 74°; C8-O9-C10-N11 27°; N11-C12-O13-C14 86°; C12-O13-C14-F15 -176°; C12 on C18 equatorial; C10 on C23 equatorial | 3.21